## Computed reaction energies (gas phase, 298.15 K, ±3 kJ/mol)

| reaction | type | ΔH (kJ/mol) | Gibbs energy of reaction (kJ/mol) |
| --- | --- | --- | --- |
| N#Cc1nccc(O)n1 + nitric acid, O[N+](=O)[O-] -> N#Cc1ncc([N+](=O)[O-])c(O)n1 + water, O | nitration of the aromatic ring with nitric acid | -96.4 | -89.5 |
| N#Cc1nccc(O)n1 + water, O -> NC(=O)c1nccc(O)n1 | addition of water to the C≡N bond | -96.0 | -48.9 |
| O=C(O)c1cccnc1CO + methane, C -> methanol, CO + Cc1ncccc1C(=O)O | exchange of groups with methane | 28.4 | 18.2 |
| O=C(O)c1cccnc1CO + chlorine, ClCl -> O=C(O)c1cccnc1C(O)Cl + hydrogen chloride, Cl | chlorination of a saturated carbon | -134.2 | -131.4 |
| O=C(O)C1CCC(SCc2ncon2)OC1 + chlorine, ClCl -> O=C(O)C1COC(SCc2ncon2)CC1Cl + hydrogen chloride, Cl | chlorination of a saturated carbon | -114.6 | -110.4 |
| O=C(O)C1CCC(SCc2ncon2)OC1 + hydrogen peroxide, OO -> O=C(O)C1CCC(S(=O)Cc2ncon2)OC1 + water, O | oxidation of the sulfur atom with hydrogen peroxide | -200.0 | -193.5 |
| COCC(=O)c1cccc(Cl)c1 + methane, C -> CCOC + O=Cc1cccc(Cl)c1 | exchange of groups with methane | 21.5 | 11.4 |
| COCC(=O)c1cccc(Cl)c1 + hydrogen cyanide, C#N -> COCC(O)(C#N)c1cccc(Cl)c1 | addition of hydrogen cyanide to the carbonyl group | -49.0 | -1.6 |
| OCc1cncc(C2CC2)c1 + chlorine, ClCl -> OCc1cncc(C2CC2)c1Cl + hydrogen chloride, Cl | chlorination of the aromatic ring | -122.0 | -117.7 |
| OCc1cncc(C2CC2)c1 -> O=Cc1cncc(C2CC2)c1 + hydrogen, [H][H] | loss of hydrogen from the alcohol | 59.8 | 25.1 |
| N#Cc1ccc(CC=C[SiH3])cc1 + water, O -> N#Cc1ccc(CC(O)C[SiH3])cc1 | addition of water to the C=C bond | -47.4 | 0.6 |
| N#Cc1ccc(CC=C[SiH3])cc1 + hydrogen, [H][H] -> N#Cc1ccc(CCC[SiH3])cc1 | hydrogenation of the C=C bond | -118.0 | -81.6 |
| COC(=O)CN=CCSC + methane, C -> CC=NCC(=O)OC + dimethyl sulfide, CSC | exchange of groups with methane | 20.4 | 10.2 |
| COC(=O)CN=CCSC + chlorine, ClCl -> CSCC=NCC(=O)OCCl + hydrogen chloride, Cl | chlorination of a saturated carbon | -107.8 | -105.7 |
| C=CCc1cccc(C(C)=O)c1 + hydroxylamine, NO -> C=CCc1cccc(C(C)=NO)c1 + water, O | oxime formation | -41.3 | -34.2 |
| C=CCc1cccc(C(C)=O)c1 + bromine, BrBr -> CC(=O)c1cccc(CC(Br)CBr)c1 | addition of bromine to the C=C bond | -128.5 | -76.1 |
| COC(=O)c1csc(CO)n1 -> COC(=O)c1csc(C=O)n1 + hydrogen, [H][H] | loss of hydrogen from the alcohol | 71.8 | 36.7 |
| COC(=O)c1csc(CO)n1 + methane, C -> methyl formate, COC=O + Cc1csc(CO)n1 | exchange of groups with methane | 24.6 | 15.1 |
| Oc1ccc(CCc2nnsn2)cc1O + chlorine, ClCl -> Oc1ccc(CC(Cl)c2nnsn2)cc1O + hydrogen chloride, Cl | chlorination of a saturated carbon | -114.8 | -112.2 |
| Oc1ccc(CCc2nnsn2)cc1O + nitric acid, O[N+](=O)[O-] -> O=[N+]([O-])c1c(CCc2nnsn2)ccc(O)c1O + water, O | nitration of the aromatic ring with nitric acid | -128.6 | -117.6 |
| C=CC(C(C)=O)S(C)=O + hydrogen, [H][H] -> C=CC(C(C)O)S(C)=O | hydrogenation of the C=O bond | -64.3 | -24.9 |
| C=CC(C(C)=O)S(C)=O + water, O -> CC(=O)C(CCO)S(C)=O | addition of water to the C=C bond | -35.1 | 14.5 |
| COCNC(=O)c1cccc(N(C)C)c1 + chlorine, ClCl -> COCNC(=O)c1cc(N(C)C)ccc1Cl + hydrogen chloride, Cl | chlorination of the aromatic ring | -113.6 | -110.6 |
| COCNC(=O)c1cccc(N(C)C)c1 + methane, C -> COCNC=O + Cc1cccc(N(C)C)c1 | exchange of groups with methane | 46.5 | 31.2 |